Conformers of O=[N+]([O-])c1ccc([C@@H](F)C[SiH3])cc1 (calculated, isolated molecules, atoms numbered as in the SMILES, hydrogens last, ±0.4 kJ/mol)

{"conformer": "1", "shape": "O1-N2-C4-C5 -179°; C6-C7-C8-F9 140°; C7-C8-C10-Si11 60°", "energy_above_the_lowest_kj_per_mol": 0.00}
{"conformer": "2", "shape": "O1-N2-C4-C5 179°; C6-C7-C8-F9 153°; C7-C8-C10-Si11 -173°", "energy_above_the_lowest_kj_per_mol": 2.35}